## Isomers of C9H5F3N6O2, calculated (gas phase, 298.15 K, ±0.04 eV)

| isomer | ΔH relative to the lowest isomer listed (eV) |
| --- | --- |
| FC(F)(F)Oc1ncc(CCC#Cc2nnon2)nn1 | 3.941 |
| O=C(Nc1cnnnc1)c1cc(OC(F)(F)F)ncn1 | 0.000 |